## Conformers (calculated, isolated molecules, atoms numbered as in the SMILES, hydrogens last, machine-learned potential, ±0.1 kcal/mol)

### CC[C@@H]1C[C@H]1c1ccc(Cl)cc1

conformer: shape, relative energy (kcal/mol)
1: C1-C2-C3-C4 154°; C4-C5-C6-C7 -151°, 0.00
2: C1-C2-C3-C4 -84°; C4-C5-C6-C7 -149°, 0.10
3: C1-C2-C3-C4 154°; C4-C5-C6-C7 -54°, 0.88
4: C1-C2-C3-C4 -84°; C4-C5-C6-C7 127°, 1.15
5: C1-C2-C3-C4 36°; C4-C5-C6-C7 134°, 2.50

### CC[C@@H]1C[C@@H]1c1ccc(N)cc1

1: C1-C2-C3-C4 158°; C4-C5-C6-C7 14°; C8-C9-N10-H24 155°, 0.00
2: C1-C2-C3-C4 -83°; C4-C5-C6-C7 -146°; C8-C9-N10-H24 -156°, 0.20
3: C1-C2-C3-C4 9°; C4-C5-C6-C7 40°; C8-C9-N10-H24 -156°, 2.15

### CC[C@@H]1C[C@@H]1c1ccc([N+](=O)[O-])cc1

1: C1-C2-C3-C4 154°; C4-C5-C6-C7 0°; C8-C9-N10-O11 180°, 0.00
2: C1-C2-C3-C4 -84°; C4-C5-C6-C7 27°; C8-C9-N10-O11 -180°, 0.38
3: C1-C2-C3-C4 11°; C4-C5-C6-C7 -144°; C8-C9-N10-O11 0°, 2.45

### dimethylaminocyclopropane (CN(C)C1CC1)

1: C1-N2-C4-C5 -84°, 0.00
2: C1-N2-C4-C5 -52°, 4.17

### CN(C)[C@@H]1C[C@@H]1C(C)(C)C

1: C1-N2-C4-C5 162°; C5-C6-C7-C8 -44°, 0.00
2: C1-N2-C4-C5 -72°; C5-C6-C7-C8 -158°, 0.06
3: C1-N2-C4-C5 170°; C5-C6-C7-C8 -151°, 0.08
4: C1-N2-C4-C5 -8°; C5-C6-C7-C8 79°, 7.03

### CN(C)[C@@H]1C[C@@H]1[C@H]1CO1

1: C1-N2-C4-C5 -83°; C5-C6-C7-C8 122°, 0.00
2: C1-N2-C4-C5 -83°; C5-C6-C7-C8 -12°, 2.14